**Enthalpies of homolysis, calculated (isolated molecules, 298.15 K, machine-learned potential, ±2 kJ/mol)**

COc1cccc(OCC(=O)O)c1:

bond: radicals formed, enthalpy of homolysis (kJ/mol)
C-H: COc1[c]ccc(OCC(=O)O)c1 + [H], 476.4
C-H: COc1cc[c]c(OCC(=O)O)c1 + [H], 473.8
C-H: COc1[c]c(OCC(=O)O)ccc1 + [H], 471.7
C-H: COc1c[c]cc(OCC(=O)O)c1 + [H], 471.3
O-H: COc1cccc(OCC([O])=O)c1 + [H], 462.1
C-O: COc1cccc(OC[C]=O)c1 + [OH], 453.2
C-O: C[O] + O=C(O)COc1c[c]ccc1, 427.1
C-O: COc1c[c]ccc1 + [O]CC(=O)O, 425.1
C-H: [CH2]Oc1cccc(OCC(=O)O)c1 + [H], 409.5
C-H: COc1cccc(O[CH]C(=O)O)c1 + [H], 370.7
C-C: [CH2]Oc1cccc(OC)c1 + O=[C]O, 363.9
C-O: [CH3] + [O]c1cccc(OCC(=O)O)c1, 268.5
C-O: COc1cccc([O])c1 + [CH2]C(=O)O, 242.7

COc1cccc(OCC(C)C)c1:

C-H: COc1cc[c]c(OCC(C)C)c1 + [H], 475.6
C-H: COc1[c]ccc(OCC(C)C)c1 + [H], 475.4
C-H: COc1[c]c(OCC(C)C)ccc1 + [H], 474.9
C-H: COc1c[c]cc(OCC(C)C)c1 + [H], 470.3
C-H: [CH2]C(C)COc1cccc(OC)c1 + [H], 428.2
C-O: COc1c[c]ccc1 + CC(C)C[O], 426.7
C-O: C[O] + CC(C)COc1c[c]ccc1, 425.9
C-H: COc1cccc(OC[C](C)C)c1 + [H], 409.6
C-H: [CH2]Oc1cccc(OCC(C)C)c1 + [H], 408.7
C-H: COc1cccc(O[CH]C(C)C)c1 + [H], 404.5
C-C: C[CH]COc1cccc(OC)c1 + [CH3], 376.0
C-C: [CH2]Oc1cccc(OC)c1 + C[CH]C, 364.4
C-O: COc1cccc([O])c1 + [CH2]C(C)C, 279.5
C-O: [CH3] + CC(C)COc1cccc([O])c1, 266.8

COc1cccc(OCC(N)=O)c1:

N-H: COc1cccc(OCC([NH])=O)c1 + [H], 482.2
C-H: COc1cc[c]c(OCC(N)=O)c1 + [H], 477.6
C-H: COc1[c]ccc(OCC(N)=O)c1 + [H], 475.8
C-H: COc1[c]c(OCC(N)=O)ccc1 + [H], 472.3
C-H: COc1c[c]cc(OCC(N)=O)c1 + [H], 471.1
C-O: C[O] + NC(=O)COc1c[c]ccc1, 427.3
C-N: COc1cccc(OC[C]=O)c1 + [NH2], 425.0
C-O: COc1c[c]ccc1 + NC(=O)C[O], 422.6
C-H: [CH2]Oc1cccc(OCC(N)=O)c1 + [H], 409.4
C-H: COc1cccc(O[CH]C(N)=O)c1 + [H], 379.5
C-C: [CH2]Oc1cccc(OC)c1 + N[C]=O, 357.5
C-O: [CH3] + NC(=O)COc1cccc([O])c1, 271.7
C-O: COc1cccc([O])c1 + [CH2]C(N)=O, 261.3

COc1cccc(OCC=O)c1:

C-H: COc1[c]ccc(OCC=O)c1 + [H], 476.0
C-H: COc1cc[c]c(OCC=O)c1 + [H], 475.0
C-H: COc1c[c]cc(OCC=O)c1 + [H], 471.8
C-H: COc1[c]c(OCC=O)ccc1 + [H], 471.2
C-O: C[O] + O=CCOc1c[c]ccc1, 427.5
C-O: COc1c[c]ccc1 + [O]CC=O, 425.3
C-H: [CH2]Oc1cccc(OCC=O)c1 + [H], 409.7
C-H: COc1cccc(OC[C]=O)c1 + [H], 375.6
C-H: COc1cccc(O[CH]C=O)c1 + [H], 354.5
C-C: [CH2]Oc1cccc(OC)c1 + [CH]=O, 331.5
C-O: [CH3] + [O]c1cccc(OCC=O)c1, 270.9
C-O: COc1cccc([O])c1 + [CH2]C=O, 235.5

COc1cccc(OCCO)c1:

C-H: COc1cc[c]c(OCCO)c1 + [H], 476.2
C-H: COc1[c]ccc(OCCO)c1 + [H], 475.6
C-H: COc1[c]c(OCCO)ccc1 + [H], 474.0
C-H: COc1c[c]cc(OCCO)c1 + [H], 470.8
O-H: COc1cccc(OCC[O])c1 + [H], 447.9
C-O: COc1c[c]ccc1 + [O]CCO, 427.9
C-O: C[O] + OCCOc1c[c]ccc1, 426.8
C-H: [CH2]Oc1cccc(OCCO)c1 + [H], 409.0
C-H: COc1cccc(O[CH]CO)c1 + [H], 407.0
C-O: [CH2]COc1cccc(OC)c1 + [OH], 401.8
C-H: COc1cccc(OC[CH]O)c1 + [H], 400.7
C-C: [CH2]Oc1cccc(OC)c1 + [CH2]O, 360.9
C-O: COc1cccc([O])c1 + [CH2]CO, 281.7
C-O: [CH3] + [O]c1cccc(OCCO)c1, 269.2

COc1cccc(OCCc2ccccc2)c1:

C-H: COc1cc[c]c(OCCc2ccccc2)c1 + [H], 475.7
C-H: COc1[c]ccc(OCCc2ccccc2)c1 + [H], 475.3
C-H: COc1[c]c(OCCc2ccccc2)ccc1 + [H], 473.2
C-H: COc1cccc(OCCc2cc[c]cc2)c1 + [H], 472.5
C-H: COc1cccc(OCCc2[c]cccc2)c1 + [H], 471.2
C-H: COc1cccc(OCCc2c[c]ccc2)c1 + [H], 471.1
C-H: COc1c[c]cc(OCCc2ccccc2)c1 + [H], 470.3
C-C: [CH2]COc1cccc(OC)c1 + [c]1ccccc1, 434.5
C-O: COc1c[c]ccc1 + [O]CCc1ccccc1, 427.3
C-O: C[O] + [c]1cccc(OCCc2ccccc2)c1, 425.9
C-H: [CH2]Oc1cccc(OCCc2ccccc2)c1 + [H], 408.4
C-H: COc1cccc(O[CH]Cc2ccccc2)c1 + [H], 404.9
C-H: COc1cccc(OC[CH]c2ccccc2)c1 + [H], 374.5
C-C: [CH2]Oc1cccc(OC)c1 + [CH2]c1ccccc1, 319.7
C-O: COc1cccc([O])c1 + [CH2]Cc1ccccc1, 279.7
C-O: [CH3] + [O]c1cccc(OCCc2ccccc2)c1, 267.2

COc1cccc(OCF)c1:

C-F: [CH2]Oc1cccc(OC)c1 + [F], 483.0
C-H: COc1cc[c]c(OCF)c1 + [H], 478.8
C-H: COc1[c]c(OCF)ccc1 + [H], 475.7
C-H: COc1[c]ccc(OCF)c1 + [H], 475.5
C-H: COc1c[c]cc(OCF)c1 + [H], 471.6
C-O: C[O] + FCOc1c[c]ccc1, 426.9
C-H: COc1cccc(O[CH]F)c1 + [H], 419.0
C-O: COc1c[c]ccc1 + [O]CF, 412.0
C-H: [CH2]Oc1cccc(OCF)c1 + [H], 409.5
C-O: COc1cccc([O])c1 + [CH2]F, 302.6
C-O: [CH3] + [O]c1cccc(OCF)c1, 272.3

COc1cccc(OCN)c1:

C-H: COc1[c]ccc(OCN)c1 + [H], 475.4
C-H: COc1[c]c(OCN)ccc1 + [H], 472.1
C-H: COc1cc[c]c(OCN)c1 + [H], 471.4
C-H: COc1c[c]cc(OCN)c1 + [H], 470.4
N-H: COc1cccc(OC[NH])c1 + [H], 430.5
C-O: C[O] + NCOc1c[c]ccc1, 426.0
C-O: COc1c[c]ccc1 + NC[O], 423.8
C-H: [CH2]Oc1cccc(OCN)c1 + [H], 408.7
C-H: COc1cccc(O[CH]N)c1 + [H], 399.6
C-N: [CH2]Oc1cccc(OC)c1 + [NH2], 373.2
C-O: [CH3] + NCOc1cccc([O])c1, 267.3
C-O: COc1cccc([O])c1 + [CH2]N, 267.0